**Bond dissociation enthalpies (calculated, isolated molecules, 298.15 K, machine-learned potential, ±0.5 kcal/mol)**

**C#Cc1ncc(S(C)(=O)=O)cn1**

{"bond": "C-H", "radicals_formed": "[C]#Cc1ncc(S(C)(=O)=O)cn1 + [H]", "bond_dissociation_enthalpy_kcal_per_mol": 134.2}
{"bond": "C-C", "radicals_formed": "[C]#C + CS(=O)(=O)c1cn[c]nc1", "bond_dissociation_enthalpy_kcal_per_mol": 133.4}
{"bond": "C-H", "radicals_formed": "C#Cc1n[c]c(S(C)(=O)=O)cn1 + [H]", "bond_dissociation_enthalpy_kcal_per_mol": 107.9}
{"bond": "C-H", "radicals_formed": "C#Cc1ncc(S([CH2])(=O)=O)cn1 + [H]", "bond_dissociation_enthalpy_kcal_per_mol": 104.4}
{"bond": "C-S", "radicals_formed": "C#Cc1nc[c]cn1 + C[S](=O)=O", "bond_dissociation_enthalpy_kcal_per_mol": 81.6}
{"bond": "C-S", "radicals_formed": "C#Cc1ncc([S](=O)=O)cn1 + [CH3]", "bond_dissociation_enthalpy_kcal_per_mol": 72.8}

**C#Cc1ncc(SC)cn1**

{"bond": "C-C", "radicals_formed": "[C]#C + CSc1cn[c]nc1", "bond_dissociation_enthalpy_kcal_per_mol": 133.9}
{"bond": "C-H", "radicals_formed": "[C]#Cc1ncc(SC)cn1 + [H]", "bond_dissociation_enthalpy_kcal_per_mol": 133.8}
{"bond": "C-H", "radicals_formed": "C#Cc1n[c]c(SC)cn1 + [H]", "bond_dissociation_enthalpy_kcal_per_mol": 105.7}
{"bond": "C-H", "radicals_formed": "C#Cc1ncc(S[CH2])cn1 + [H]", "bond_dissociation_enthalpy_kcal_per_mol": 94.7}
{"bond": "C-S", "radicals_formed": "C#Cc1nc[c]cn1 + C[S]", "bond_dissociation_enthalpy_kcal_per_mol": 87.9}
{"bond": "C-S", "radicals_formed": "C#Cc1ncc([S])cn1 + [CH3]", "bond_dissociation_enthalpy_kcal_per_mol": 67.8}

**C#Cc1ncc([N+](=O)[O-])cn1**

{"bond": "C-H", "radicals_formed": "[C]#Cc1ncc([N+](=O)[O-])cn1 + [H]", "bond_dissociation_enthalpy_kcal_per_mol": 134.4}
{"bond": "C-C", "radicals_formed": "[C]#C + O=[N+]([O-])c1cn[c]nc1", "bond_dissociation_enthalpy_kcal_per_mol": 133.9}
{"bond": "C-H", "radicals_formed": "C#Cc1n[c]c([N+](=O)[O-])cn1 + [H]", "bond_dissociation_enthalpy_kcal_per_mol": 109.1}
{"bond": "C-N", "radicals_formed": "C#Cc1nc[c]cn1 + O=[N+][O-]", "bond_dissociation_enthalpy_kcal_per_mol": 70.7}

**C=Cc1cnc(-c2ccccc2)nc1**

{"bond": "C-C", "radicals_formed": "C=Cc1cn[c]nc1 + [c]1ccccc1", "bond_dissociation_enthalpy_kcal_per_mol": 118.3}
{"bond": "C-C", "radicals_formed": "[CH]=C + [c]1cnc(-c2ccccc2)nc1", "bond_dissociation_enthalpy_kcal_per_mol": 118.0}
{"bond": "C-H", "radicals_formed": "C=Cc1cnc(-c2[c]cccc2)nc1 + [H]", "bond_dissociation_enthalpy_kcal_per_mol": 113.8}
{"bond": "C-H", "radicals_formed": "C=Cc1cnc(-c2cc[c]cc2)nc1 + [H]", "bond_dissociation_enthalpy_kcal_per_mol": 112.7}
{"bond": "C-H", "radicals_formed": "C=Cc1cnc(-c2c[c]ccc2)nc1 + [H]", "bond_dissociation_enthalpy_kcal_per_mol": 112.6}
{"bond": "C-H", "radicals_formed": "[CH]=Cc1cnc(-c2ccccc2)nc1 + [H]", "bond_dissociation_enthalpy_kcal_per_mol": 111.1}
{"bond": "C-H", "radicals_formed": "C=Cc1[c]nc(-c2ccccc2)nc1 + [H]", "bond_dissociation_enthalpy_kcal_per_mol": 104.8}
{"bond": "C-H", "radicals_formed": "C=[C]c1cnc(-c2ccccc2)nc1 + [H]", "bond_dissociation_enthalpy_kcal_per_mol": 102.3}